Calculated positions (Å), relaxed molecules. Atoms in the order of the SMILES, hydrogens last

26
C12H12O2
C 2.89 -2.45 -3.28
O 1.80 -2.75 -2.39
C 1.87 -2.12 -1.20
O 2.76 -1.37 -0.89
C 0.70 -2.50 -0.33
C 0.69 -1.75 0.96
C -0.32 -1.03 1.37
C -1.33 -0.28 1.75
C -1.48 1.14 1.41
C -0.51 1.83 0.68
C -0.69 3.17 0.37
C -1.83 3.85 0.80
C -2.80 3.17 1.54
C -2.62 1.83 1.84
H 2.91 -1.39 -3.51
H 3.83 -2.74 -2.82
H 2.70 -3.04 -4.17
H -0.22 -2.33 -0.89
H 0.77 -3.58 -0.16
H 1.59 -1.80 1.58
H -2.12 -0.73 2.34
H 0.37 1.31 0.35
H 0.07 3.70 -0.19
H -1.97 4.89 0.56
H -3.69 3.69 1.87
H -3.38 1.30 2.41

SMILES: COC(=O)CC=C=Cc1ccccc1

---

34
C12H19F3
C 0.77 -2.63 0.29
C 1.15 -1.36 0.13
C 0.25 -0.26 -0.36
C 0.07 0.76 0.77
C -0.75 0.20 1.94
C -2.18 -0.06 1.55
C -2.77 -1.25 1.64
C -0.70 1.15 3.12
F -1.23 2.34 2.82
F -1.36 0.67 4.17
F 0.56 1.37 3.52
C 0.76 0.38 -1.68
C 2.03 1.19 -1.47
C -0.33 1.29 -2.25
C 1.03 -0.72 -2.70
H 1.45 -3.38 0.66
H -0.24 -2.95 0.03
H 2.16 -1.08 0.41
H -0.72 -0.71 -0.58
H -0.44 1.66 0.40
H 1.04 1.07 1.14
H -0.30 -0.73 2.29
H -2.73 0.79 1.16
H -2.24 -2.11 2.02
H -3.80 -1.39 1.33
H 2.38 1.58 -2.42
H 1.87 2.04 -0.80
H 2.83 0.58 -1.05
H -0.01 1.69 -3.21
H -1.26 0.74 -2.41
H -0.55 2.14 -1.60
H 0.14 -1.35 -2.83
H 1.85 -1.37 -2.39
H 1.28 -0.29 -3.66

SMILES: C=C[C@@H](C[C@H](C=C)C(F)(F)F)C(C)(C)C

---

28
C13H13NO
C -4.47 -0.59 -1.72
O -3.66 0.54 -1.95
C -2.47 0.58 -1.30
C -2.02 -0.39 -0.42
C -0.77 -0.25 0.19
C 0.04 0.85 -0.07
C 1.36 1.02 0.59
C 2.62 0.97 -0.22
C 2.29 -0.17 0.71
C 3.06 -0.33 1.94
C 3.30 -1.50 2.56
C 2.79 -2.74 2.05
N 2.37 -3.74 1.64
C -0.43 1.82 -0.96
C -1.67 1.70 -1.57
H -4.77 -0.66 -0.67
H -5.36 -0.46 -2.34
H -3.96 -1.51 -2.01
H -2.61 -1.27 -0.20
H -0.42 -1.01 0.87
H 1.38 1.70 1.43
H 3.44 1.61 0.06
H 2.53 0.77 -1.28
H 1.94 -1.09 0.25
H 3.47 0.57 2.39
H 3.88 -1.55 3.47
H 0.18 2.69 -1.18
H -2.04 2.44 -2.26

SMILES: COc1ccc([C@@H]2C[C@H]2/C=C\C#N)cc1